# Deprotonation enthalpies, computed (gas phase, 298.15 K, machine-learned potential, ±2 kJ/mol)

## O=C1OCCC1Cl

ion formed	atom	deprotonation enthalpy (kJ/mol)
O=C1OCC[C-]1Cl	C	1504.3

## CC(C)(C)C1CC(C(=O)O)C(=O)O1

ion formed	atom	deprotonation enthalpy (kJ/mol)
CC(C)(C)C1C[C-](C(=O)O)C(=O)O1	C	1393.4
CC(C)(C)C1CC(C(=O)[O-])C(=O)O1	O	1399.9

## NNc1ccc(C(=O)NC2CCNC3CC3C2)nc1Cl

ion formed	atom	deprotonation enthalpy (kJ/mol)
N[N-]c1ccc(C(=O)NC2CCNC3CC3C2)nc1Cl	N	1432.3
NNc1ccc(C(=O)[N-]C2CCNC3CC3C2)nc1Cl	N	1483.2
[NH-]Nc1ccc(C(=O)NC2CCNC3CC3C2)nc1Cl	N	1510.2
NNc1ccc(C(=O)NC2CC[N-]C3CC3C2)nc1Cl	N	1594.6

## CC1CC(=O)N(CO)C1

ion formed	atom	deprotonation enthalpy (kJ/mol)
CC1CC(=O)N(C[O-])C1	O	1523.1
CC1[CH-]C(=O)N(CO)C1	C	1531.9

## NCN1CC(N)CC1=O

ion formed	atom	deprotonation enthalpy (kJ/mol)
NCN1CC(N)[CH-]C1=O	C	1533.8
[NH-]C1CC(=O)N(CN)C1	N	1586.4
[NH-]CN1CC(N)CC1=O	N	1596.8

## CC(=O)Nc1nc(F)cs1

ion formed	atom	deprotonation enthalpy (kJ/mol)
CC(=O)[N-]c1nc(F)cs1	N	1397.7
[CH2-]C(=O)Nc1nc(F)cs1	C	1487.3